# Computed tautomers (gas phase, 298.15 K, ±1.4 kJ/mol)

tautomer A: tautomer B | ΔH (A to B) (kJ/mol) | ΔG (A to B) (kJ/mol) | B at equilibrium (%)
O=C1CSC(C(F)(F)F)=N1: Oc1csc(C(F)(F)F)n1 | -13 | -11 | 99
O=C1CSC(O)=N1: Oc1csc(O)n1 | 29 | 30 | <1
O=c1[nH]c(O)cs1: Oc1csc(O)n1 | 18 | 20 | <1
O=C1N=C(O)CS1: Oc1csc(O)n1 | 42 | 43 | <1
O=C1CSC(=O)N1: Oc1csc(O)n1 | 97 | 98 | <1
Oc1csc(=S)[nH]1: Oc1csc(S)n1 | -5 | -7 | 94
OC1=NC(=S)SC1: Oc1csc(S)n1 | 2 | -1 | 61
O=C1CSC(S)=N1: Oc1csc(S)n1 | 14 | 13 | <1
O=C1CSC(=S)N1: Oc1csc(S)n1 | 63 | 61 | <1